Computed proton affinities of Cc1cc(C2CC2)nc(-c2ccccc2)n1 (gas phase, 298.15 K, ±0.6 kcal/mol)

ion formed,atom,proton affinity (kcal/mol)
Cc1cc(C2CC2)nc(-c2ccccc2)[nH+]1,N,230.2
Cc1cc(C2CC2)[nH+]c(-c2ccccc2)n1,N,227.4